# Conformers (calculated, gas phase, atoms numbered as in the SMILES, hydrogens last, machine-learned potential, ±0.4 kJ/mol)

## CP(C)[C@H]1CCC[C@H]1O[C@]12CCC[C@H]1[C@H](S)C2

conformer: shape, relative energy (kJ/mol)
1: C1-P2-C4-C5 61°; C7-C8-O9-C10 -107°; C8-O9-C10-C11 166°; C14-C15-S16-H40 -173°, 0.0
2: C1-P2-C4-C5 -161°; C7-C8-O9-C10 -65°; C8-O9-C10-C11 -49°; C14-C15-S16-H40 -52°, 2.3
3: C1-P2-C4-C5 71°; C7-C8-O9-C10 -97°; C8-O9-C10-C11 157°; C14-C15-S16-H40 73°, 2.6
4: C1-P2-C4-C5 64°; C7-C8-O9-C10 -112°; C8-O9-C10-C11 -70°; C14-C15-S16-H40 73°, 4.6
5: C1-P2-C4-C5 169°; C7-C8-O9-C10 -118°; C8-O9-C10-C11 68°; C14-C15-S16-H40 -175°, 4.7

## CP(C)[C@H]1CCC[C@H]1O[C@]12CCC[C@H]1[C@@H](S)C2

1: C1-P2-C4-C5 -31°; C7-C8-O9-C10 -103°; C8-O9-C10-C11 61°; C14-C15-S16-H40 61°, 0.0
2: C1-P2-C4-C5 -39°; C7-C8-O9-C10 -108°; C8-O9-C10-C11 169°; C14-C15-S16-H40 62°, 7.0
3: C1-P2-C4-C5 60°; C7-C8-O9-C10 -108°; C8-O9-C10-C11 -61°; C14-C15-S16-H40 60°, 7.5
4: C1-P2-C4-C5 65°; C7-C8-O9-C10 -124°; C8-O9-C10-C11 68°; C14-C15-S16-H40 60°, 7.8
5: C1-P2-C4-C5 67°; C7-C8-O9-C10 -68°; C8-O9-C10-C11 -52°; C14-C15-S16-H40 180°, 11.0

## CP(C)[C@H]1CCC[C@@H]1S(=O)(=O)N[C@H]1CCCCCO1

1: C1-P2-C4-C5 75°; C7-C8-S9-O10 49°; C8-S9-N12-C13 -116°; S9-N12-C13-C14 159°, 0.0
2: C1-P2-C4-C5 64°; C7-C8-S9-O10 178°; C8-S9-N12-C13 -122°; S9-N12-C13-C14 162°, 2.4
3: C1-P2-C4-C5 138°; C7-C8-S9-O10 -179°; C8-S9-N12-C13 88°; S9-N12-C13-C14 158°, 2.5
4: C1-P2-C4-C5 -176°; C7-C8-S9-O10 -176°; C8-S9-N12-C13 94°; S9-N12-C13-C14 167°, 3.9
5: C1-P2-C4-C5 142°; C7-C8-S9-O10 -75°; C8-S9-N12-C13 -97°; S9-N12-C13-C14 68°, 7.7

## CP(C)[C@H]1CCC[C@@H]1S(=O)(=O)N[C@@H]1CCCCCO1

1: C1-P2-C4-C5 163°; C7-C8-S9-O10 -73°; C8-S9-N12-C13 -96°; S9-N12-C13-C14 -161°, 0.0
2: C1-P2-C4-C5 -177°; C7-C8-S9-O10 -49°; C8-S9-N12-C13 -105°; S9-N12-C13-C14 -135°, 1.0
3: C1-P2-C4-C5 176°; C7-C8-S9-O10 -173°; C8-S9-N12-C13 -87°; S9-N12-C13-C14 -141°, 2.4
4: C1-P2-C4-C5 165°; C7-C8-S9-O10 -32°; C8-S9-N12-C13 -65°; S9-N12-C13-C14 -155°, 3.8
5: C1-P2-C4-C5 -71°; C7-C8-S9-O10 175°; C8-S9-N12-C13 -102°; S9-N12-C13-C14 -138°, 5.8